## Bond dissociation enthalpy by substituent (calculated, isolated molecules, 298.15 K, ±2 kJ/mol)

substituent: molecule; product; bond dissociation enthalpy (kJ/mol)
- methylthio: CSCC(N)CNC(C)=O; [CH2]SC + CC(=O)NC[CH]N; 315
- methoxy: COCC(N)CNC(C)=O; [CH2]OC + CC(=O)NC[CH]N; 336
- aminomethyl: CC(=O)NCC(N)CCN; CC(=O)NC[CH]N + [CH2]CN; 345
- H: CC(=O)NCC(C)N; CC(=O)NC[CH]N + [CH3]; 346
- hydroxymethyl: CC(=O)NCC(N)CCO; CC(=O)NC[CH]N + [CH2]CO; 352